Reaction thermochemistry (computed, gas phase, 298.15 K, from a machine-learned potential, ±0.03 eV):

reaction: type; reaction enthalpy (eV)
Sc1ccc(Cl)nn1 + O[N+](=O)[O-] (nitric acid) ⇌ O=[N+]([O-])c1cc(S)nnc1Cl + O (water): nitration of the aromatic ring with nitric acid; -0.831
Sc1ccc(Cl)nn1 + ClCl (chlorine) ⇌ Sc1nnc(Cl)cc1Cl + Cl (hydrogen chloride): chlorination of the aromatic ring; -1.202
Sc1ccc(Cl)nn1 + O[N+](=O)[O-] (nitric acid) ⇌ O=[N+]([O-])c1cc(Cl)nnc1S + O (water): nitration of the aromatic ring with nitric acid; -0.992
Sc1ccc(Cl)nn1 + ClCl (chlorine) ⇌ Sc1cc(Cl)c(Cl)nn1 + Cl (hydrogen chloride): chlorination of the aromatic ring; -1.142
Sc1ccc(S)nn1 + O[N+](=O)[O-] (nitric acid) ⇌ O=[N+]([O-])c1cc(S)nnc1S + O (water): nitration of the aromatic ring with nitric acid; -1.025
Sc1ccc(S)nn1 + ClCl (chlorine) ⇌ Sc1cc(Cl)c(S)nn1 + Cl (hydrogen chloride): chlorination of the aromatic ring; -1.215
Sc1cccnn1 + O[N+](=O)[O-] (nitric acid) ⇌ O=[N+]([O-])c1cnnc(S)c1 + O (water): nitration of the aromatic ring with nitric acid; -1.095
Sc1cccnn1 + O[N+](=O)[O-] (nitric acid) ⇌ O=[N+]([O-])c1ccc(S)nn1 + O (water): nitration of the aromatic ring with nitric acid; -1.106
Sc1cccnn1 + ClCl (chlorine) ⇌ Sc1cc(Cl)cnn1 + Cl (hydrogen chloride): chlorination of the aromatic ring; -1.219
Sc1cccnn1 + ClCl (chlorine) ⇌ Sc1ccc(Cl)nn1 + Cl (hydrogen chloride): chlorination of the aromatic ring; -1.244
Brc1cc(Br)on1 + ClCl (chlorine) ⇌ Clc1c(Br)noc1Br + Cl (hydrogen chloride): chlorination of the aromatic ring; -1.025
Brc1cc(Br)on1 + O[N+](=O)[O-] (nitric acid) ⇌ O=[N+]([O-])c1c(Br)noc1Br + O (water): nitration of the aromatic ring with nitric acid; -0.797
Brc1cc(Br)on1 + Cl (hydrogen chloride) ⇌ Clc1cc(Br)on1 + Br (hydrogen bromide): exchange of bromine for chlorine; 0.046
Brc1cc(Br)on1 + Cl (hydrogen chloride) ⇌ Clc1cc(Br)no1 + Br (hydrogen bromide): exchange of bromine for chlorine; 0.036
C#Cc1cc(C#C)on1 + O[N+](=O)[O-] (nitric acid) ⇌ C#Cc1noc(C#C)c1[N+](=O)[O-] + O (water): nitration of the aromatic ring with nitric acid; -0.860
C#Cc1cc(C#C)on1 + [H][H] (hydrogen) ⇌ C#Cc1cc(C=C)no1: hydrogenation of the C#C bond to C=C; -1.952
C#Cc1cc(C#C)on1 + [H][H] (hydrogen) ⇌ C#Cc1cc(C=C)on1: hydrogenation of the C#C bond to C=C; -1.965
C#Cc1cc(C#C)on1 + ClCl (chlorine) ⇌ C#Cc1noc(C#C)c1Cl + Cl (hydrogen chloride): chlorination of the aromatic ring; -1.047
C#Cc1cc(C#N)on1 + ClCl (chlorine) ⇌ C#Cc1noc(C#N)c1Cl + Cl (hydrogen chloride): chlorination of the aromatic ring; -1.007
C#Cc1cc(C#N)on1 + [H][H] (hydrogen) ⇌ C=Cc1cc(C#N)on1: hydrogenation of the C#C bond to C=C; -1.977
C#Cc1cc(C#N)on1 + O (water) ⇌ C#Cc1cc(C(N)=O)on1: addition of water to the C≡N bond; -1.045
C#Cc1cc(C#N)on1 + C (methane) ⇌ C#Cc1cc(C)on1 + C#N (hydrogen cyanide): exchange of groups with methane; -0.045
C#Cc1cc(C)no1 + ClCl (chlorine) ⇌ C#Cc1onc(C)c1Cl + Cl (hydrogen chloride): chlorination of the aromatic ring; -1.104
C#Cc1cc(C)no1 + C (methane) ⇌ C#C (acetylene) + Cc1cc(C)on1: exchange of groups with methane; 0.140
C#Cc1cc(C)no1 + O[N+](=O)[O-] (nitric acid) ⇌ C#Cc1onc(C)c1[N+](=O)[O-] + O (water): nitration of the aromatic ring with nitric acid; -1.014
C#Cc1cc(C=O)no1 + CO (methanol) ⇌ C#Cc1cc(C(O)OC)no1: addition of methanol to the carbonyl group; -0.468
C#Cc1cc(C=O)no1 + ClCl (chlorine) ⇌ C#Cc1onc(C=O)c1Cl + Cl (hydrogen chloride): chlorination of the aromatic ring; -0.970
C#Cc1cc(C=O)no1 + [H][H] (hydrogen) ⇌ C=Cc1cc(C=O)no1: hydrogenation of the C#C bond to C=C; -1.972
C#Cc1cc(C=O)no1 + [H][H] (hydrogen) ⇌ C#Cc1cc(CO)no1: hydrogenation of the C=O bond; -0.774